**Calculated bond dissociation enthalpies (isolated molecules, 298.15 K, ±3 kJ/mol)**

Nc1ccc(C2C=CC=CC2=O)cc1:

bond	radicals formed	bond dissociation enthalpy (kJ/mol)
C-N	amino radical, [NH2] + O=C1C=CC=CC1c1cc[c]cc1	436.8
C-C	Nc1cc[c]cc1 + O=C1[CH]C=CC=C1	299.9
N-H	[NH]c1ccc(C2C=CC=CC2=O)cc1 + hydrogen atom, [H]	379.3
C-H	Nc1[c]cc(C2C=CC=CC2=O)cc1 + hydrogen atom, [H]	473.4
C-H	Nc1c[c]c(C2C=CC=CC2=O)cc1 + hydrogen atom, [H]	470.8
C-H	Nc1ccc([C]2C=CC=CC2=O)cc1 + hydrogen atom, [H]	266.3
C-H	Nc1ccc(C2[C]=CC=CC2=O)cc1 + hydrogen atom, [H]	461.9
C-H	Nc1ccc(C2C=[C]C=CC2=O)cc1 + hydrogen atom, [H]	469.6
C-H	Nc1ccc(C2C=C[C]=CC2=O)cc1 + hydrogen atom, [H]	460.3
C-H	Nc1ccc(C2C=CC=[C]C2=O)cc1 + hydrogen atom, [H]	474.5

O=[N+]([O-])c1cncc(Cc2ccccc2)c1:

bond	radicals formed	bond dissociation enthalpy (kJ/mol)
C-C	O=[N+]([O-])c1c[c]cnc1 + benzyl radical, [CH2]c1ccccc1	387.0
C-C	[CH2]c1cncc([N+](=O)[O-])c1 + phenyl radical, [c]1ccccc1	382.1
C-H	O=[N+]([O-])c1[c]ncc(Cc2ccccc2)c1 + hydrogen atom, [H]	457.7
C-H	O=[N+]([O-])c1cn[c]c(Cc2ccccc2)c1 + hydrogen atom, [H]	452.0
C-H	O=[N+]([O-])c1cncc([CH]c2ccccc2)c1 + hydrogen atom, [H]	348.0
C-H	O=[N+]([O-])c1cncc(Cc2[c]cccc2)c1 + hydrogen atom, [H]	471.7
C-H	O=[N+]([O-])c1cncc(Cc2c[c]ccc2)c1 + hydrogen atom, [H]	472.1
C-H	O=[N+]([O-])c1cncc(Cc2cc[c]cc2)c1 + hydrogen atom, [H]	473.5
C-H	O=[N+]([O-])c1[c]c(Cc2ccccc2)cnc1 + hydrogen atom, [H]	482.8
C-N	O=[N+][O-] + [c]1cncc(Cc2ccccc2)c1	301.0